## Electron affinities of radicals (calculated, isolated molecules, 298.15 K, ±2 kJ/mol)

radical: anion; electron affinity (kJ/mol)
- CS(=O)[C]1C=CCCC1CCO: CS(=O)[C-]1C=CCCC1CCO; 149.4
- CS(=O)[C]1C=CCCC1c1ccc(N)cc1: CS(=O)[C-]1C=CCCC1c1ccc(N)cc1; 152.7
- CS(=O)[C]1C=CCCC1CF: CS(=O)[C-]1C=CCCC1CF; 166.7
- [CH2]S(=O)C1C=CCCC1c1ccc(N)cc1: [CH2-]S(=O)C1C=CCCC1c1ccc(N)cc1; 173.4
- CS(=O)[C]1C=CCCC1CC#N: CS(=O)[C-]1C=CCCC1CC#N; 182.3
- CS(=O)C1C=CCCC1[CH]C#N: CS(=O)C1C=CCCC1[CH-]C#N; 188.1
- [CH2]S(=O)C1C=CCCC1CF: [CH2-]S(=O)C1C=CCCC1CF; 192.7
- CS(=O)C1C=CCCC1c1ccc([NH])cc1: CS(=O)C1C=CCCC1c1ccc([NH-])cc1; 194.5
- [CH2]S(=O)C1C=CCCC1CCO: [CH2-]S(=O)C1C=CCCC1CCO; 194.6
- [CH2]S(=O)C1C=CCCC1CC#N: [CH2-]S(=O)C1C=CCCC1CC#N; 209.6
- CS(=O)C1C=CCCC1CC[O]: CS(=O)C1C=CCCC1CC[O-]; 246.7